Conformers of C[S@@](=O)C[C@H](C(=O)O)c1ccc(C#N)cc1 (calculated, gas phase, atoms numbered as in the SMILES, hydrogens last, ±0.1 kcal/mol):

conformer: shape | relative energy (kcal/mol)
1: C1-S2-C4-C5 -175°; S2-C4-C5-C6 -72°; C4-C5-C6-O7 -28°; C5-C6-O8-H23 177°; C4-C5-C9-C10 67° | 0.00
2: C1-S2-C4-C5 -73°; S2-C4-C5-C6 -98°; C4-C5-C6-O7 -112°; C5-C6-O8-H23 0°; C4-C5-C9-C10 -122°; hydrogen bond O8-H···O3 1.72 Å | 0.55
3: C1-S2-C4-C5 -83°; S2-C4-C5-C6 -74°; C4-C5-C6-O7 -36°; C5-C6-O8-H23 178°; C4-C5-C9-C10 -116° | 1.03
4: C1-S2-C4-C5 -170°; S2-C4-C5-C6 89°; C4-C5-C6-O7 138°; C5-C6-O8-H23 -5°; C4-C5-C9-C10 102°; hydrogen bond O8-H···O3 1.65 Å | 1.24